**Calculated bond lengths and angles (gas phase, atoms numbered as in the SMILES, hydrogens last)**

COC(=O)COc1ccnc(C(=O)O)c1C(=O)OCC(F)(F)F

bond,length (Å)
C1-O2,1.437
O2-C3,1.328
C3=O4,1.203
C3-C5,1.518
C5-O6,1.413
O6-C7,1.345
C7:C8,1.392
C8:C9,1.390
C9:N10,1.329
N10:C11,1.338
C11-C12,1.505
C12=O13,1.201
C12-O14,1.330
C11:C15,1.384
C15-C16,1.497
C16=O17,1.198
C16-O18,1.342
O18-C19,1.420
C19-C20,1.507
C20-F21,1.337
C20-F22,1.334
C20-F23,1.330
C15:C7,1.398
C1-H24,1.083
C1-H25,1.086
C1-H26,1.086
C5-H27,1.087
C5-H28,1.089
C8-H29,1.079
C9-H30,1.081
O14-H31,0.974
C19-H32,1.087
C19-H33,1.088

angle,value (degrees)
C1-O2-C3,114.6
O2-C3-O4,125.5
O2-C3-C5,112.4
O4-C3-C5,122.1
C3-C5-O6,114.5
C5-O6-C7,117.5
O6-C7-C8,125.3
O6-C7-C15,115.9
C8-C7-C15,118.8
C7-C8-C9,118.3
C8-C9-N10,123.7
C9-N10-C11,117.3
N10-C11-C12,115.2
N10-C11-C15,124.1

COC(=O)COc1cnc(CN)c(C#N)c1NO[P@](C)CCN

bond,length (Å)
C1-O2,1.437
O2-C3,1.330
C3=O4,1.205
C3-C5,1.516
C5-O6,1.407
O6-C7,1.377
C7:C8,1.375
C8:N9,1.341
N9:C10,1.328
C10-C11,1.511
C11-N12,1.459
C10:C13,1.413
C13-C14,1.432
C14#N15,1.159
C13:C16,1.403
C16-N17,1.371
N17-O18,1.408
O18-P19,1.700
P19-C20,1.820
P19-C21,1.843
C21-C22,1.520
C22-N23,1.464
C16:C7,1.408
C1-H24,1.086
C1-H25,1.083
C1-H26,1.086
C5-H27,1.091
C5-H28,1.089
C8-H29,1.084
C11-H30,1.087
C11-H31,1.090
N12-H32,1.011
N12-H33,1.012
N17-H34,1.018
C20-H35,1.090
C20-H36,1.088
C20-H37,1.089
C21-H38,1.093
C21-H39,1.092
C22-H40,1.095
C22-H41,1.091
N23-H42,1.011
N23-H43,1.013

angle,value (degrees)
C1-O2-C3,114.8
O2-C3-O4,124.6
O2-C3-C5,110.3
O4-C3-C5,125.1
C3-C5-O6,111.4
C5-O6-C7,115.9
O6-C7-C8,122.0
O6-C7-C16,118.0
C8-C7-C16,119.9
C7-C8-N9,123.9
C8-N9-C10,117.5
N9-C10-C11,116.3
N9-C10-C13,122.9
C11-C10-C13,120.8

COC(=O)COc1nc2c([nH]1)CC2

bond,length (Å)
C1-O2,1.433
O2-C3,1.338
C3=O4,1.200
C3-C5,1.515
C5-O6,1.413
O6-C7,1.341
C7:N8,1.311
N8:C9,1.388
C9:C10,1.340
C10:N11,1.389
C10-C12,1.521
C12-C13,1.588
N11:C7,1.372
C13-C9,1.519
C1-H14,1.083
C1-H15,1.087
C1-H16,1.086
C5-H17,1.088
C5-H18,1.087
N11-H19,1.003
C12-H20,1.088
C12-H21,1.089
C13-H22,1.089
C13-H23,1.088

angle,value (degrees)
C1-O2-C3,114.3
O2-C3-O4,124.9
O2-C3-C5,109.7
O4-C3-C5,125.4
C3-C5-O6,111.0
C5-O6-C7,113.3
O6-C7-N8,126.4
O6-C7-N11,117.5
N8-C7-N11,116.1
C7-N8-C9,100.9
N8-C9-C10,113.3
N8-C9-C13,148.8
C10-C9-C13,94.6
C9-C10-N11,106.2

COC(=O)COc1nn[nH]n1

bond,length (Å)
C1-O2,1.434
O2-C3,1.337
C3=O4,1.199
C3-C5,1.515
C5-O6,1.414
O6-C7,1.329
C7:N8,1.349
N8:N9,1.314
N9:N10,1.311
N10:N11,1.328
N11:C7,1.324
C1-H12,1.083
C1-H13,1.087
C1-H14,1.086
C5-H15,1.086
C5-H16,1.089
N10-H17,1.005

angle,value (degrees)
C1-O2-C3,114.3
O2-C3-O4,125.2
O2-C3-C5,109.5
O4-C3-C5,125.3
C3-C5-O6,111.5
C5-O6-C7,114.4
O6-C7-N8,124.7
O6-C7-N11,121.5
N8-C7-N11,113.7
C7-N8-N9,105.5
N8-N9-N10,105.6
N9-N10-N11,115.6
N10-N11-C7,99.6